# Deprotonation enthalpies, calculated (gas phase, 298.15 K, from a machine-learned potential, ±0.5 kcal/mol)

## C=CCOC(=O)C(N)Cl

ion formed: atom; deprotonation enthalpy (kcal/mol)
- C=CCOC(=O)[C-](N)Cl: C; 365.9

## CCCC(=O)OCC(=O)OC

- CC[CH-]C(=O)OCC(=O)OC: C; 366.0
- CCCC(=O)O[CH-]C(=O)OC: C; 366.5